Reaction enthalpies from bond strengths, computed (isolated molecules, 298.15 K, bond dissociation enthalpies in kJ/mol, machine-learned potential, ±1.9 kJ/mol):

BCCCl + CCl -> CBCCCl + Cl: ΔH -83.3 kJ/mol
  broken: B-H in BCCCl 436.0, C-Cl in CCl 349.7
  formed: B-C in CBCCCl 437.9, H-Cl in Cl 431.1

O=C(CCCl)N=CS + Br -> ClCCBr + O=CN=CS: ΔH 48.8 kJ/mol
  broken: C-C in O=C(CCCl)N=CS 307.6, Br-H in Br 364.7
  formed: C-Br in ClCCBr 293.3, C-H in O=CN=CS 330.2